**Calculated conformers (isolated molecules, atoms numbered as in the SMILES, hydrogens last, machine-learned potential, ±0.4 kJ/mol)**

CC(C)CC(O)(O)S

{"conformer": "1", "shape": "C1-C2-C4-C5 -175°; C2-C4-C5-O6 168°; C4-C5-O6-H18 55°; C4-C5-O7-H19 180°; C4-C5-S8-H20 -70°", "energy_above_the_lowest_kj_per_mol": 0.0}
{"conformer": "2", "shape": "C1-C2-C4-C5 -63°; C2-C4-C5-O6 66°; C4-C5-O6-H18 53°; C4-C5-O7-H19 178°; C4-C5-S8-H20 -61°", "energy_above_the_lowest_kj_per_mol": 0.1}
{"conformer": "3", "shape": "C1-C2-C4-C5 -64°; C2-C4-C5-O6 68°; C4-C5-O6-H18 48°; C4-C5-O7-H19 -177°; C4-C5-S8-H20 85°", "energy_above_the_lowest_kj_per_mol": 1.8}
{"conformer": "4", "shape": "C1-C2-C4-C5 -173°; C2-C4-C5-O6 -68°; C4-C5-O6-H18 -177°; C4-C5-O7-H19 52°; C4-C5-S8-H20 83°", "energy_above_the_lowest_kj_per_mol": 2.6}
{"conformer": "5", "shape": "C1-C2-C4-C5 -65°; C2-C4-C5-O6 -52°; C4-C5-O6-H18 52°; C4-C5-O7-H19 179°; C4-C5-S8-H20 84°", "energy_above_the_lowest_kj_per_mol": 3.9}

O/N=C(/CB(O)O)Cc1ccccc1

{"conformer": "1", "shape": "H15-O1-N2-C3 177°; N2-C3-C4-B5 -8°; C3-C4-B5-O6 -176°; C4-B5-O6-H18 -179°; C4-B5-O7-H19 0°; hydrogen bond O7-H···N2 1.91 Å", "energy_above_the_lowest_kj_per_mol": 0.0}
{"conformer": "2", "shape": "H15-O1-N2-C3 -176°; N2-C3-C4-B5 97°; C3-C4-B5-O6 178°; C4-B5-O6-H18 0°; C4-B5-O7-H19 7°", "energy_above_the_lowest_kj_per_mol": 21.4}
{"conformer": "3", "shape": "H15-O1-N2-C3 -177°; N2-C3-C4-B5 109°; C3-C4-B5-O6 131°; C4-B5-O6-H18 178°; C4-B5-O7-H19 175°", "energy_above_the_lowest_kj_per_mol": 26.7}
{"conformer": "4", "shape": "H15-O1-N2-C3 177°; N2-C3-C4-B5 109°; C3-C4-B5-O6 3°; C4-B5-O6-H18 -179°; C4-B5-O7-H19 180°", "energy_above_the_lowest_kj_per_mol": 28.1}

N[C@@H]1CNc2nnoc21

{"conformer": "1", "shape": "H10-N1-C2-C3 61°", "energy_above_the_lowest_kj_per_mol": 0.0}
{"conformer": "2", "shape": "H10-N1-C2-C3 53°", "energy_above_the_lowest_kj_per_mol": 5.4}
{"conformer": "3", "shape": "H10-N1-C2-C3 170°", "energy_above_the_lowest_kj_per_mol": 8.9}

CC/C=N/CC

{"conformer": "1", "shape": "C1-C2-C3-N4 -1°; C3-N4-C5-C6 -120°", "energy_above_the_lowest_kj_per_mol": 0.0}
{"conformer": "2", "shape": "C1-C2-C3-N4 119°; C3-N4-C5-C6 120°", "energy_above_the_lowest_kj_per_mol": 1.5}
{"conformer": "3", "shape": "C1-C2-C3-N4 1°; C3-N4-C5-C6 178°", "energy_above_the_lowest_kj_per_mol": 8.2}

CC/C=N\CC

{"conformer": "1", "shape": "C1-C2-C3-N4 100°; C3-N4-C5-C6 97°", "energy_above_the_lowest_kj_per_mol": 0.0}
{"conformer": "2", "shape": "C1-C2-C3-N4 122°; C3-N4-C5-C6 -87°", "energy_above_the_lowest_kj_per_mol": 0.3}
{"conformer": "3", "shape": "C1-C2-C3-N4 104°; C3-N4-C5-C6 -175°", "energy_above_the_lowest_kj_per_mol": 0.8}

C#CCOC(=O)NCCO

{"conformer": "1", "shape": "C2-C3-O4-C5 80°; C3-O4-C5-O6 8°; O4-C5-N7-C8 -172°; C5-N7-C8-C9 -65°; N7-C8-C9-O10 86°; hydrogen bond O10-H···O6 1.89 Å", "energy_above_the_lowest_kj_per_mol": 0.0}
{"conformer": "2", "shape": "C2-C3-O4-C5 180°; C3-O4-C5-O6 -2°; O4-C5-N7-C8 172°; C5-N7-C8-C9 66°; N7-C8-C9-O10 -86°; hydrogen bond O10-H···O6 1.89 Å", "energy_above_the_lowest_kj_per_mol": 0.3}
{"conformer": "3", "shape": "C2-C3-O4-C5 84°; C3-O4-C5-O6 3°; O4-C5-N7-C8 173°; C5-N7-C8-C9 69°; N7-C8-C9-O10 -84°; hydrogen bond O10-H···O6 1.89 Å", "energy_above_the_lowest_kj_per_mol": 0.4}
{"conformer": "4", "shape": "C2-C3-O4-C5 175°; C3-O4-C5-O6 -1°; O4-C5-N7-C8 169°; C5-N7-C8-C9 -91°; N7-C8-C9-O10 -62°", "energy_above_the_lowest_kj_per_mol": 2.5}
{"conformer": "5", "shape": "C2-C3-O4-C5 -179°; C3-O4-C5-O6 -1°; O4-C5-N7-C8 174°; C5-N7-C8-C9 84°; N7-C8-C9-O10 61°", "energy_above_the_lowest_kj_per_mol": 3.6}